Isomers, computed (gas phase, 298.15 K, ±0.011 eV)

C11H12O

{"isomer": "C#CC/C=C/C=C\\C=C/[C@H]1CO1", "delta_h_relative_to_the_lowest_isomer_listed_ev": 0.050}
{"isomer": "C#CC/C=C/C=C\\C=C\\[C@H]1CO1", "delta_h_relative_to_the_lowest_isomer_listed_ev": 0.000}
{"isomer": "C#CC\\C=C/C=C/C=C/[C@H]1CO1", "delta_h_relative_to_the_lowest_isomer_listed_ev": 0.003}
{"isomer": "C#CC/C=C/C=C/C=C\\[C@H]1CO1", "delta_h_relative_to_the_lowest_isomer_listed_ev": 0.014}

C5H9BO3

{"isomer": "O=C[C@H]1CC[C@@H]1B(O)O", "delta_h_relative_to_the_lowest_isomer_listed_ev": 0.000}
{"isomer": "O=C[C@H]1CC[C@H]1B(O)O", "delta_h_relative_to_the_lowest_isomer_listed_ev": 0.044}

C17H24N2

{"isomer": "C=C[C@H]1CC[C@H]2[C@@H](Cc3ccncn3)CCCC[C@@H]21", "delta_h_relative_to_the_lowest_isomer_listed_ev": 0.016}
{"isomer": "C=C[C@H]1CC[C@@H]2[C@H](Cc3ccncn3)CCCC[C@H]21", "delta_h_relative_to_the_lowest_isomer_listed_ev": 0.097}
{"isomer": "C=C[C@H]1CC[C@H]2[C@@H](Cc3ccncn3)CCCC[C@H]21", "delta_h_relative_to_the_lowest_isomer_listed_ev": 0.152}
{"isomer": "C=C[C@H]1CC[C@H]2[C@H](Cc3ccncn3)CCCC[C@H]21", "delta_h_relative_to_the_lowest_isomer_listed_ev": 0.000}

C15H18F2OS

{"isomer": "Cc1cc(F)c(CCC[C@H]2C[C@@H](F)O2)c2c1CCS2", "delta_h_relative_to_the_lowest_isomer_listed_ev": 0.000}
{"isomer": "Cc1cc(F)c(CCC[C@H]2C[C@H](F)O2)c2c1CCS2", "delta_h_relative_to_the_lowest_isomer_listed_ev": 0.016}